Isomers, computed (gas phase, 298.15 K)

C10H11F3N2O (±3 kJ/mol)

isomer: enthalpy above the lowest of these (kJ/mol)
NCCNC(=O)c1cccc(C(F)(F)F)c1: 0
NCN(C=O)Cc1ccc(C(F)(F)F)cc1: 33

C13H17NO (±3 kJ/mol)

NC[C@@H]1CCC(=O)[C@H](c2ccccc2)C1: 0
CC(C)(C)C[C@@H](C#N)Oc1ccccc1: 59
COC[C@@H]1CCC=C[C@H]1c1ccncc1: 100
C=C[C@@H](N/C=C/CO)c1ccc(C)cc1: 141

C9H15NO3 (±1 kJ/mol)

CC(=O)N[C@@H]1CCC[C@H](C(=O)O)C1: 0
CC(=O)N[C@@H]1CCC[C@@H](C(=O)O)C1: 3

C7H11N3O (±2 kJ/mol)

Cc1nc(CCO)ncc1N: 0
CNc1cc(NC(C)=O)c[nH]1: 20
CN(C)C[C@@](O)(C#N)CC#N: 123

C9H7BrClNO2 (±1 kJ/mol)

O=C(Cc1ccc(Cl)cc1)O/N=C\Br: 0
O=C(Cc1ccc(Cl)cc1)O/N=C/Br: 11

C4H10BrP (±1.2 kJ/mol)

C[C@@H](Br)P(C)C: 0
CP(C)CCBr: 9